Geometry (calculated, gas phase, Å, at the energy minimum)

**COc1nc(CN)co1, C5H8N2O2**

Rotational constants (GHz): 3.258, 1.091, 0.858

17
COc1nc(CN)co1 C5H8N2O2
H -2.8694 0.7730 0.1960
C -1.8917 0.3332 0.1673
O -1.7047 -0.8144 0.9179
H -0.0796 1.3604 -2.3265
H 2.0094 -1.7215 1.3927
H -1.2635 2.3739 -1.5227
H 1.5182 -2.6784 -0.0173
C -0.3804 1.7579 -1.3571
C 1.3661 -2.5274 1.0484
C -0.7334 0.6249 -0.4540
O -0.0047 -2.2094 1.3100
H 0.4481 2.9933 0.0318
N 0.2253 -0.3378 -0.1029
H 1.5188 2.0294 -0.7024
N 0.7039 2.6069 -0.8682
H 1.5609 -3.4393 1.5999
C -0.4233 -1.1248 0.6872

**COc1nc(CO)co1, C5H7NO3**

Rotational constants (GHz): 3.243, 1.108, 0.861

16
COc1nc(CO)co1 C5H7NO3
H -0.3573 3.9173 0.2186
O 1.5319 -2.0241 -1.4366
N 0.2448 0.1833 0.0397
O -1.9190 -0.0141 0.5550
H 1.7578 -1.0928 -1.5075
C -0.8689 0.7779 0.3085
C 0.0027 2.9011 0.1135
C -0.0949 -1.1755 0.1096
H 0.3690 2.7229 -0.8945
H 0.4987 -3.1975 -0.1518
H 1.7065 -2.1638 0.6217
O -1.1302 2.0673 0.3801
C -1.3999 -1.2880 0.4139
H 0.7956 2.6946 0.8277
H -2.0797 -2.1041 0.5624
C 0.9428 -2.2048 -0.1601

**COc1nc(O)co1, C4H5NO3**

Rotational constants (GHz): 4.970, 1.554, 1.193

13
COc1nc(O)co1 C4H5NO3
O -0.8071 -1.5616 -0.0523
C 0.5058 1.4951 0.6282
N 0.3794 0.4590 -0.2841
H -0.7472 -1.1829 -2.0904
C -0.1704 1.2191 1.7595
H 1.5810 2.4564 -0.5526
C -0.3685 -0.3868 0.3512
H -0.8199 -2.8887 -1.5634
H -0.3442 1.7114 2.6933
H 0.7006 -1.9603 -1.4201
C -0.3846 -1.9153 -1.3736
O 1.2276 2.5896 0.3310
O -0.7525 -0.0349 1.5734

**COc1nc([N+](=O)[O-])co1, C4H4N2O4**

Rotational constants (GHz): 3.314, 0.871, 0.693

14
COc1nc([N+](=O)[O-])co1 C4H4N2O4
H 1.1056 2.4799 0.5440
C -0.7311 -1.0930 0.4061
H 0.1698 -2.9819 -0.3875
C 0.7037 0.1232 -0.4668
O -2.1224 -2.6943 1.1914
C 0.1067 -1.9221 -0.2457
O -2.5362 -0.6215 1.7157
H 0.0887 2.5955 -0.9066
C 1.0902 2.3904 -0.5388
N -1.8876 -1.4909 1.1644
O 1.4905 1.0651 -0.9254
N -0.3531 0.2253 0.2690
O 1.0595 -1.1274 -0.8252
H 1.8159 3.0517 -0.9946

**CS(=O)(=O)c1coc(-c2ccccc2)n1, C10H9NO3S**

Rotational constants (GHz): 1.688, 0.254, 0.232

24
CS(=O)(=O)c1coc(-c2ccccc2)n1 C10H9NO3S
C 2.0086 0.1845 -0.9962
H -2.9957 0.7750 -2.0104
N -0.8227 -0.3476 -0.4237
C 3.7233 0.3865 1.1895
S -3.5361 -0.8804 -0.4439
O -0.3606 -0.4456 1.7537
C -1.6942 -0.6646 1.6152
C 3.3549 0.4541 -1.1916
H 4.3885 0.4639 2.0372
H -3.8791 1.4424 -0.5940
C 0.0979 -0.2578 0.4847
O -3.4183 -1.9275 -1.4082
H 3.7355 0.5837 -2.1943
C 2.3761 0.1171 1.3942
C 1.5167 0.0175 0.2999
H 5.2622 0.7673 -0.2561
C -3.8130 0.6283 -1.3096
H 1.3289 0.0988 -1.8316
C 4.2139 0.5565 -0.1005
C -1.9745 -0.6123 0.2950
O -4.4706 -0.9845 0.6369
H 1.9907 -0.0152 2.3945
H -4.7546 0.4999 -1.8389
H -2.2778 -0.8398 2.4980

**CS(=O)(=O)c1coc(C(F)(F)F)n1, C5H4F3NO3S**

Rotational constants (GHz): 1.785, 0.360, 0.339

17
CS(=O)(=O)c1coc(C(F)(F)F)n1 C5H4F3NO3S
O -0.5412 -0.7002 2.7866
C -1.4342 -0.3302 -0.7808
C 0.5567 -0.8089 -1.3848
O -2.3831 0.6693 1.8303
C 1.6124 -1.2390 -2.3631
H -0.2133 2.0711 3.1500
H -2.4919 -0.2008 -0.9040
S -0.9996 0.3073 1.8866
C -0.5774 -0.1678 0.2524
C -0.0223 1.7507 2.1281
H 1.0230 1.4825 2.0006
F 1.3622 -2.4665 -2.8144
H -0.3325 2.5133 1.4199
F 1.6355 -0.4190 -3.4139
F 2.8020 -1.2291 -1.7913
N 0.7129 -0.4787 -0.1523
O -0.7092 -0.7541 -1.8498